**Calculated bond strengths (gas phase, 298.15 K, machine-learned potential, ±0.5 kcal/mol)**

CC(C)COc1cccc(O)c1

| bond | radicals formed | bond dissociation enthalpy (kcal/mol) |
| --- | --- | --- |
| C-H | CC(C)COc1cc[c]c(O)c1 + [H] | 114.3 |
| C-H | CC(C)COc1[c]c(O)ccc1 + [H] | 114.0 |
| C-H | CC(C)COc1[c]ccc(O)c1 + [H] | 113.8 |
| C-H | CC(C)COc1c[c]cc(O)c1 + [H] | 112.6 |
| C-O | CC(C)COc1c[c]ccc1 + [OH] | 111.5 |
| C-O | CC(C)C[O] + Oc1c[c]ccc1 | 102.2 |
| C-H | [CH2]C(C)COc1cccc(O)c1 + [H] | 102.0 |
| C-H | C[C](C)COc1cccc(O)c1 + [H] | 97.9 |
| C-H | CC(C)[CH]Oc1cccc(O)c1 + [H] | 96.7 |
| C-C | [CH3] + C[CH]COc1cccc(O)c1 | 89.9 |
| C-C | C[CH]C + [CH2]Oc1cccc(O)c1 | 87.2 |
| O-H | CC(C)COc1cccc([O])c1 + [H] | 86.3 |
| C-O | [CH2]C(C)C + [O]c1cccc(O)c1 | 67.6 |

CC(C)c1ccc(N)cc1Cc1ccccc1

| bond | radicals formed | bond dissociation enthalpy (kcal/mol) |
| --- | --- | --- |
| C-H | CC(C)c1c[c]c(N)cc1Cc1ccccc1 + [H] | 113.1 |
| C-H | CC(C)c1ccc(N)cc1Cc1cc[c]cc1 + [H] | 112.8 |
| C-H | CC(C)c1ccc(N)[c]c1Cc1ccccc1 + [H] | 112.7 |
| C-H | CC(C)c1ccc(N)cc1Cc1[c]cccc1 + [H] | 112.4 |
| C-H | CC(C)c1ccc(N)cc1Cc1c[c]ccc1 + [H] | 112.4 |
| C-H | CC(C)c1[c]cc(N)cc1Cc1ccccc1 + [H] | 111.3 |
| C-N | CC(C)c1cc[c]cc1Cc1ccccc1 + [NH2] | 103.9 |
| C-C | C[CH]C + Nc1cc[c]c(Cc2ccccc2)c1 | 101.2 |
| C-H | [CH2]C(C)c1ccc(N)cc1Cc1ccccc1 + [H] | 101.1 |
| C-C | [CH2]c1cc(N)ccc1C(C)C + [c]1ccccc1 | 92.5 |
| C-H | C[C](C)c1ccc(N)cc1Cc1ccccc1 + [H] | 91.0 |
| C-C | CC(C)c1[c]cc(N)cc1 + [CH2]c1ccccc1 | 89.9 |
| N-H | CC(C)c1ccc([NH])cc1Cc1ccccc1 + [H] | 89.6 |
| C-H | CC(C)c1ccc(N)cc1[CH]c1ccccc1 + [H] | 85.2 |
| C-C | [CH3] + C[CH]c1ccc(N)cc1Cc1ccccc1 | 75.7 |

N#Cc1ncccc1[N+](=O)[O-]

| bond | radicals formed | bond dissociation enthalpy (kcal/mol) |
| --- | --- | --- |
| C-C | [C]#N + O=[N+]([O-])c1[c]nccc1 | 121.1 |
| C-H | N#Cc1ncc[c]c1[N+](=O)[O-] + [H] | 115.9 |
| C-H | N#Cc1nc[c]cc1[N+](=O)[O-] + [H] | 114.7 |
| C-H | N#Cc1n[c]ccc1[N+](=O)[O-] + [H] | 109.1 |
| C-N | N#Cc1[c]cccn1 + O=[N+][O-] | 66.3 |

CC1CC=CCC1

| bond | radicals formed | bond dissociation enthalpy (kcal/mol) |
| --- | --- | --- |
| C-H | CC1CC=[C]CC1 + [H] | 109.5 |
| C-H | CC1C[C]=CCC1 + [H] | 109.3 |
| C-H | [CH2]C1CC=CCC1 + [H] | 101.7 |
| C-H | CC1[CH]CC=CC1 + [H] | 99.1 |
| C-H | C[C]1CC=CCC1 + [H] | 97.1 |
| C-C | [CH3] + [CH]1CC=CCC1 | 89.1 |
| C-H | CC1[CH]C=CCC1 + [H] | 84.4 |
| C-H | CC1C[CH]C=CC1 + [H] | 83.9 |